**Geometry (computed, gas phase, Å, at the energy minimum)**

39
C17H15F2N3OS
H 2.305 0.055 -3.133
C -0.358 -2.233 -1.793
F -0.572 1.527 -3.736
C -0.176 0.358 -4.314
C 1.548 -0.608 -2.739
C -0.117 -0.162 2.051
C 0.944 -2.231 -1.285
F 0.856 0.660 -5.139
H -2.807 -1.451 -0.822
C 1.445 1.186 3.428
H 1.812 3.490 0.322
H -3.112 -2.874 0.157
H 2.118 3.268 2.052
H -2.060 -3.480 -1.995
C 0.257 -0.605 -3.248
C 0.569 2.013 1.229
C -1.441 -3.076 -1.195
C -1.533 -1.616 0.862
C -0.235 1.782 0.060
H 0.683 4.129 1.516
H 0.511 3.620 4.854
H 1.213 -2.896 -0.474
N 1.900 -1.432 -1.751
H -0.253 2.551 -0.701
N -0.698 -1.412 -2.789
C -0.952 0.641 -0.127
C 1.346 3.294 1.288
H -1.002 -3.908 -0.643
C 0.614 1.065 2.218
O 0.440 3.058 4.079
H 0.279 -1.343 3.888
H -1.006 -0.029 -4.901
C -2.322 -2.239 -0.245
C -0.906 -0.379 0.871
C -0.174 -1.239 2.917
N 1.410 2.085 4.338
H -1.540 0.506 -1.024
S -1.152 -2.477 2.285
H 2.167 0.403 3.637

Structure: Cc1ccc2c(CCc3cncc(C(F)F)n3)scc2c1/C=N\O

19
C8H8N2O
H -1.932 -0.740 1.758
C 0.495 -0.198 -1.159
C 0.421 0.458 1.017
C 2.456 0.398 0.037
O -1.654 1.337 2.046
C -0.198 -0.645 -2.374
C -0.379 0.728 2.241
C -1.524 -0.767 -2.457
H -1.995 -1.094 -3.372
H -2.148 -0.531 -1.608
H -1.935 -0.168 3.518
H 3.525 0.547 0.115
N 1.739 0.653 1.133
H 0.431 -0.870 -3.226
C -1.617 -0.013 2.495
C 1.879 -0.029 -1.147
N -0.233 0.042 -0.063
H 0.196 1.115 3.072
H 2.475 -0.224 -2.026

Structure: C=Cc1ccnc([C@@H]2CO2)n1

24
C9H14O
C 3.007 0.254 0.407
H -1.081 -0.352 -2.895
H 2.519 0.018 -1.707
H -2.806 -1.226 2.345
H 1.400 1.701 0.086
H -3.482 1.292 0.684
C 2.462 -0.562 -0.786
C -3.554 0.539 1.452
C 1.060 -0.447 -0.154
O -1.639 -0.767 0.783
H 1.231 0.905 1.668
C 1.576 0.781 0.644
C -2.705 -0.484 1.565
C -0.171 -0.469 -2.323
H 3.789 0.983 0.207
H -1.255 1.148 0.146
H -2.255 0.173 -0.952
C -1.395 0.148 -0.279
H 0.725 -0.742 -2.863
H 0.900 -1.269 0.546
H 3.324 -0.398 1.219
H 2.865 -1.556 -0.960
H -4.357 0.616 2.166
C -0.157 -0.286 -1.002

Structure: C=COCC(=C)C1CCC1

31
C15H13NO2
H -0.449 2.056 -2.261
O 3.815 -3.700 -2.357
C -2.117 -1.248 2.865
C 2.810 -0.298 -2.436
H -2.134 -1.258 1.777
C 1.842 -2.197 -1.275
H 1.866 -3.253 -1.058
C -2.116 1.295 2.771
H 3.579 0.089 -3.084
N 3.833 -2.520 -2.678
C -1.742 2.725 -0.686
H -2.174 3.520 -1.277
C 2.799 -1.646 -2.113
C 1.828 0.520 -1.898
H -0.175 -0.080 1.437
H -2.657 0.193 4.435
C -2.171 2.521 0.619
H -1.170 -1.680 3.194
C 0.866 -1.364 -0.748
C 0.844 0.002 -1.049
H 0.098 -1.782 -0.113
C -0.646 0.680 0.830
C -0.764 1.907 -1.237
C -0.202 0.877 -0.480
C -1.641 1.482 1.391
O 4.650 -2.016 -3.435
C -2.304 0.133 3.412
H -2.908 -1.903 3.228
H -2.367 2.206 3.301
H -2.930 3.163 1.045
H 1.838 1.577 -2.119

Structure: C/C=C\c1cccc(-c2ccc([N+](=O)[O-])cc2)c1

28
C10H16O2
C -1.827 0.042 1.618
C 0.768 -2.170 -0.304
C -0.081 -0.927 -0.037
H 0.003 4.125 -0.750
H 1.644 0.310 0.329
H 0.138 -0.818 2.137
H 0.819 -0.038 -2.568
C -0.617 -0.812 1.359
H 2.576 -2.204 -1.528
O -0.707 1.726 -1.410
H -2.451 -1.968 0.908
C 0.156 1.510 -0.595
H -1.198 3.520 0.401
H 0.165 -3.073 -0.381
C -0.135 3.672 0.228
C 1.486 -0.312 -1.751
H -0.919 -0.903 -0.742
H 1.456 -2.308 0.533
C -1.928 -1.458 1.703
H -1.868 0.604 2.538
H -2.282 0.524 0.764
C 0.879 0.203 -0.441
H 2.459 0.132 -1.953
H 0.296 4.293 1.005
H -2.038 -1.903 2.680
O 0.562 2.424 0.302
H 1.097 -2.338 -2.454
C 1.549 -1.850 -1.592

Structure: COC(=O)[C@@H]1CCC[C@H]1C1CC1

22
C8H13Br
H -0.269 1.438 2.383
C -0.103 0.192 -0.873
C -0.573 1.108 0.270
C 0.058 0.744 1.609
H -2.472 0.122 0.640
Br 2.169 1.866 -1.715
C 2.052 -0.833 -0.783
C -2.094 1.108 0.366
H 3.124 -0.947 -0.836
H -2.549 1.392 -0.583
H -0.252 2.121 0.009
H 1.284 -2.859 -0.739
H -2.430 1.812 1.127
C 1.381 0.270 -1.105
H -0.238 -0.259 1.922
H -1.020 -1.527 0.154
H 1.240 -2.023 0.803
C -0.285 -1.324 -0.623
H -0.642 -1.794 -1.538
H -0.637 0.502 -1.775
H 1.146 0.779 1.561
C 1.109 -1.889 -0.274

Structure: CC(C)[C@@H]1CCC=C1Br